Reaction energies (calculated, isolated molecules, 298.15 K, from a machine-learned potential, ±0.9 kcal/mol)

| reaction | type | heat of reaction (kcal/mol) |
| --- | --- | --- |
| C=CCNC(=O)c1cccc(-c2ccccc2)c1 + methane (C) = C=CCNC=O + Cc1cccc(-c2ccccc2)c1 | exchange of groups with methane | 8.6 |
| C=CCNC(=O)c1cccc(-c2ccccc2)c1 + water (O) = O=C(NCCCO)c1cccc(-c2ccccc2)c1 | addition of water to the C=C bond | -11.2 |
| C=CCNC(=O)c1cccc(-c2ccccc2)c1 + 1,3-butadiene (C=CC=C) = O=C(NCC1CC=CCC1)c1cccc(-c2ccccc2)c1 | Diels-Alder reaction with 1,3-butadiene | -40.7 |
| C=CCNC(=O)c1cccc(-c2ccccc2)c1 + methane (C) = ethylene (C=C) + CCNC(=O)c1cccc(-c2ccccc2)c1 | exchange of groups with methane | 4.3 |
| C=CCNC(=O)c1cccc(C(=O)O)c1 + chlorine (ClCl) = C=CCNC(=O)c1ccc(Cl)c(C(=O)O)c1 + hydrogen chloride (Cl) | chlorination of the aromatic ring | -23.5 |
| C=CCNC(=O)c1cccc(C(=O)O)c1 + methanol (CO) = C=CCNC(=O)c1cccc(C(=O)OC)c1 + water (O) | esterification with methanol | -5.1 |
| C=CCNC(=O)c1cccc(C(=O)O)c1 + chlorine (ClCl) = C=CCNC(=O)c1cccc(C(=O)O)c1Cl + hydrogen chloride (Cl) | chlorination of the aromatic ring | -20.7 |
| C=CCNC(=O)c1cccc(C(=O)O)c1 + methylamine (CN) = C=CCNC(=O)c1cccc(C(=O)NC)c1 + water (O) | condensation of the acid with methylamine | -6.2 |
| C=CCNC(=O)c1cccc(C(=O)OC)c1 + hydrogen bromide (Br) = COC(=O)c1cccc(C(=O)NCCCBr)c1 | addition of hydrogen bromide to the C=C bond | -18.8 |
| C=CCNC(=O)c1cccc(C(=O)OC)c1 + water (O) = C=CCNC(=O)c1cccc(C(=O)O)c1 + methanol (CO) | hydrolysis of the C(=O)-O bond | 5.1 |
| C=CCNC(=O)c1cccc(C(=O)OC)c1 + water (O) = COC(=O)c1cccc(C(=O)NCC(C)O)c1 | addition of water to the C=C bond | -14.9 |
| C=CCNC(=O)c1cccc(C(=O)OC)c1 + nitric acid (O[N+](=O)[O-]) = C=CCNC(=O)c1cc(C(=O)OC)ccc1[N+](=O)[O-] + water (O) | nitration of the aromatic ring with nitric acid | -23.6 |
| C=CCNC(=O)c1cccc(C(C)(C)C)c1 + hydrogen bromide (Br) = CC(Br)CNC(=O)c1cccc(C(C)(C)C)c1 | addition of hydrogen bromide to the C=C bond | -21.8 |
| C=CCNC(=O)c1cccc(C(C)(C)C)c1 + methane (C) = C=CCNC(=O)c1cccc(C)c1 + isobutane (CC(C)C) | exchange of groups with methane | 3.3 |
| C=CCNC(=O)c1cccc(C(C)(C)C)c1 + chlorine (ClCl) = C=CCNC(=O)c1cccc(C(C)(C)CCl)c1 + hydrogen chloride (Cl) | chlorination of a saturated carbon | -28.4 |
| C=CCNC(=O)c1cccc(C(C)(C)C)c1 + hydrogen chloride (Cl) = CC(Cl)CNC(=O)c1cccc(C(C)(C)C)c1 | addition of hydrogen chloride to the C=C bond | -19.6 |
| C=CCNC(=O)c1cccc(C(F)(F)F)c1 + nitric acid (O[N+](=O)[O-]) = C=CCNC(=O)c1ccc([N+](=O)[O-])c(C(F)(F)F)c1 + water (O) | nitration of the aromatic ring with nitric acid | -21.2 |
| C=CCNC(=O)c1cccc(C(F)(F)F)c1 + 1,3-butadiene (C=CC=C) = O=C(NCC1CC=CCC1)c1cccc(C(F)(F)F)c1 | Diels-Alder reaction with 1,3-butadiene | -40.7 |
| C=CCNC(=O)c1cccc(C(F)(F)F)c1 + hydrogen bromide (Br) = CC(Br)CNC(=O)c1cccc(C(F)(F)F)c1 | addition of hydrogen bromide to the C=C bond | -21.6 |
| C=CCNC(=O)c1cccc(C(F)(F)F)c1 + hydrogen chloride (Cl) = CC(Cl)CNC(=O)c1cccc(C(F)(F)F)c1 | addition of hydrogen chloride to the C=C bond | -19.7 |
| C=CCNC(=O)c1cccc(C=C)c1 + bromine (BrBr) = C=CCNC(=O)c1cccc(C(Br)CBr)c1 | addition of bromine to the C=C bond | -26.3 |
| C=CCNC(=O)c1cccc(C=C)c1 + water (O) = C=CCN + C=Cc1cccc(C(=O)O)c1 | hydrolysis of the C(=O)-N bond | 5.2 |
| C=CCNC(=O)c1cccc(C=C)c1 + hydrogen ([H][H]) = C=Cc1cccc(C(=O)NCCC)c1 | hydrogenation of the C=C bond | -30.9 |
| C=CCNC(=O)c1cccc(C=C)c1 + hydrogen chloride (Cl) = C=Cc1cccc(C(=O)NCC(C)Cl)c1 | addition of hydrogen chloride to the C=C bond | -19.8 |